**Computed conformers (gas phase, atoms numbered as in the SMILES, hydrogens last, machine-learned potential, ±0.1 kcal/mol)**

C[P@](CS(N)(=O)=O)c1cnncn1:

| conformer | shape | relative energy (kcal/mol) |
| --- | --- | --- |
| 1 | C1-P2-C3-S4 -33°; P2-C3-S4-N5 -168°; C3-S4-N5-H19 -122°; C1-P2-C8-C9 -29° | 0.00 |
| 2 | C1-P2-C3-S4 178°; P2-C3-S4-N5 -69°; C3-S4-N5-H19 -125°; C1-P2-C8-C9 -126° | 1.21 |
| 3 | C1-P2-C3-S4 -37°; P2-C3-S4-N5 78°; C3-S4-N5-H19 -123°; C1-P2-C8-C9 -31° | 1.38 |
| 4 | C1-P2-C3-S4 -31°; P2-C3-S4-N5 -53°; C3-S4-N5-H19 134°; C1-P2-C8-C9 -31° | 1.39 |

C[P@](CS(N)(=O)=O)n1cncn1:

| conformer | shape | relative energy (kcal/mol) |
| --- | --- | --- |
| 1 | C1-P2-C3-S4 91°; P2-C3-S4-N5 69°; C3-S4-N5-H18 120°; C1-P2-N8-C9 -130° | 0.00 |
| 2 | C1-P2-C3-S4 173°; P2-C3-S4-N5 -68°; C3-S4-N5-H18 -122°; C1-P2-N8-C9 -138° | 0.32 |
| 3 | C1-P2-C3-S4 168°; P2-C3-S4-N5 54°; C3-S4-N5-H18 -127°; C1-P2-N8-C9 -132° | 0.54 |
| 4 | C1-P2-C3-S4 87°; P2-C3-S4-N5 -176°; C3-S4-N5-H18 -119°; C1-P2-N8-C9 -132° | 0.79 |
| 5 | C1-P2-C3-S4 -47°; P2-C3-S4-N5 -72°; C3-S4-N5-H18 88°; C1-P2-N8-C9 -136°; hydrogen bond N5-H···N12 2.15 Å | 1.09 |